A relaxed molecule: calculated positions (Å); atoms in no particular order

atom,x (Å),y (Å),z (Å)
C1,-1.260,2.816,-0.748
H2,-0.551,-1.677,-0.265
O3,-0.535,1.470,-2.545
H4,1.088,-2.355,-0.401
H5,0.780,-0.405,-1.931
H6,2.014,-0.092,-0.702
F7,-1.135,2.882,0.630
H8,-2.313,2.703,-0.997
N9,0.195,0.903,-0.462
H10,0.478,-1.967,3.133
H11,0.804,-3.186,1.880
H12,-0.796,-2.417,1.977
H13,0.136,1.127,0.516
O14,0.732,-1.204,1.280
C15,-0.493,1.653,-1.340
H16,-0.881,3.741,-1.176
C17,0.278,-2.254,2.104
C18,0.950,-0.262,-0.867
C19,0.511,-1.477,-0.087

Bonds of each atom but hydrogen, with their lengths:
C1: F7 1.385, H8 1.088, C15 1.514, H16 1.087
O3: C15 1.220
F7: C1 1.385
N9: H13 1.005, C15 1.344, C18 1.446
O14: C17 1.410, C19 1.411
C15: C1 1.514, O3 1.220, N9 1.344
C17: H10 1.087, H11 1.093, H12 1.094, O14 1.410
C18: H5 1.087, H6 1.090, N9 1.446, C19 1.509
C19: H2 1.095, H4 1.097, O14 1.411, C18 1.509

Double bond: O3=C15

SMILES: COCCNC(=O)CF

Atoms in the order of the SMILES: C17, O14, C19, C18, N9, C15, O3, C1, F7